# Reaction energies, computed (isolated molecules, 298.15 K, machine-learned potential, ±0.7 kcal/mol)

reaction,type,ΔH (kcal/mol),Gibbs energy of reaction (kcal/mol)
CC(=O)NCNC(=O)O + aminomethylcyclopropane (NCC1CC1) ⇌ CC(=O)NCNC(=O)NCC1CC1 + water (O),reverse of the hydrolysis of the C(=O)-N bond,-5.2,-3.3
CC(=O)NCNC(=O)NCC(C)C ⇌ CC(=O)NCNC(=O)NCC1CC1 + hydrogen ([H][H]),reverse of the opening of the three-membered ring with hydrogen,37.8,29.7
CC(=O)NCNC(=O)NCC1(Cl)CC1 + hydrogen chloride (Cl) ⇌ CC(=O)NCNC(=O)NCC1CC1 + chlorine (ClCl),reverse of the chlorination of a saturated carbon,31.5,30.3
ethane (CC) + O=CNCNC(=O)NCC1CC1 ⇌ CC(=O)NCNC(=O)NCC1CC1 + methane (C),reverse of the exchange of groups with methane,-9.1,-8.8
CCCCNC(=O)NCNC(C)=O ⇌ CC(=O)NCNC(=O)NCC1CC1 + hydrogen ([H][H]),reverse of the opening of the three-membered ring with hydrogen,35.6,28.3
CC(=O)NCNC(=O)NC(Cl)C1CC1 + hydrogen chloride (Cl) ⇌ CC(=O)NCNC(=O)NCC1CC1 + chlorine (ClCl),reverse of the chlorination of a saturated carbon,32.0,31.0
NCCNC(=O)NCNC(=O)CCl + hydrogen chloride (Cl) ⇌ CC(=O)NCNC(=O)NCCN + chlorine (ClCl),reverse of the chlorination of a saturated carbon,25.0,24.0
CC(=O)NCNC(=O)NCC(N)Cl + hydrogen chloride (Cl) ⇌ CC(=O)NCNC(=O)NCCN + chlorine (ClCl),reverse of the chlorination of a saturated carbon,35.4,34.6
CCNC(=O)NCNC(C)=O + methylamine (CN) ⇌ CC(=O)NCNC(=O)NCCN + methane (C),reverse of the exchange of groups with methane,-6.1,-3.8
CC(=O)NCNC(=O)O + NCCN ⇌ CC(=O)NCNC(=O)NCCN + water (O),reverse of the hydrolysis of the C(=O)-N bond,-5.9,-4.1
CC(=O)NCNC(=O)NCO + hydrogen chloride (Cl) ⇌ CC(=O)NCNC(=O)NCCl + water (O),reverse of the exchange of chlorine for hydroxyl,-0.8,-1.6
CC(=O)NCNC(=O)O + NCCl ⇌ CC(=O)NCNC(=O)NCCl + water (O),reverse of the hydrolysis of the C(=O)-N bond,-1.1,0.6
ethane (CC) + O=CNCNC(=O)NCCl ⇌ CC(=O)NCNC(=O)NCCl + methane (C),reverse of the exchange of groups with methane,-9.3,-9.0
CC(=O)NCNC(=O)NC(Cl)Cl + hydrogen chloride (Cl) ⇌ CC(=O)NCNC(=O)NCCl + chlorine (ClCl),reverse of the chlorination of a saturated carbon,25.6,24.9
CC(=O)NC(Cl)NC(=O)NCCl + hydrogen chloride (Cl) ⇌ CC(=O)NCNC(=O)NCCl + chlorine (ClCl),reverse of the chlorination of a saturated carbon,27.8,27.1